Computed bond dissociation enthalpy by substituent (isolated molecules, 298.15 K, ±0.5 kcal/mol)

substituent	molecule	product	bond dissociation enthalpy (kcal/mol)
fluoro	FCc1ccc(F)cc1	FCc1[c]cc(F)cc1 + [H]	112.8
nitro	O=[N+]([O-])c1ccc(CF)cc1	O=[N+]([O-])c1c[c]c(CF)cc1 + [H]	113.4
H	FCc1ccccc1	FCc1[c]cccc1 + [H]	112.5
dimethylamino	CN(C)c1ccc(CF)cc1	CN(C)c1c[c]c(CF)cc1 + [H]	112.1
cyano	N#Cc1ccc(CF)cc1	N#Cc1c[c]c(CF)cc1 + [H]	113.3
amino	Nc1ccc(CF)cc1	Nc1c[c]c(CF)cc1 + [H]	112.8

substituent	molecule	product	bond dissociation enthalpy (kcal/mol)
H	Cc1cccc(O[N+](=O)[O-])c1	[CH2]c1cccc(O[N+](=O)[O-])c1 + [H]	90.0
nitro	O=[N+]([O-])Cc1cccc(O[N+](=O)[O-])c1	O=[N+]([O-])[CH]c1cccc(O[N+](=O)[O-])c1 + [H]	88.6
methoxycarbonyl	COC(=O)Cc1cccc(O[N+](=O)[O-])c1	COC(=O)[CH]c1cccc(O[N+](=O)[O-])c1 + [H]	84.6
mercapto	O=[N+]([O-])Oc1cccc(CS)c1	O=[N+]([O-])Oc1cccc([CH]S)c1 + [H]	83.9
methyl	CCc1cccc(O[N+](=O)[O-])c1	C[CH]c1cccc(O[N+](=O)[O-])c1 + [H]	87.6
fluoro	O=[N+]([O-])Oc1cccc(CF)c1	O=[N+]([O-])Oc1cccc([CH]F)c1 + [H]	87.4
chloro	O=[N+]([O-])Oc1cccc(CCl)c1	O=[N+]([O-])Oc1cccc([CH]Cl)c1 + [H]	86.3
tert-butyl	CC(C)(C)Cc1cccc(O[N+](=O)[O-])c1	CC(C)(C)[CH]c1cccc(O[N+](=O)[O-])c1 + [H]	91.7

substituent	molecule	product	bond dissociation enthalpy (kcal/mol)
acetyl	CC(=O)CC(O)COO	CC(=O)[CH]C(O)COO + [H]	94.1
cyclopropyl	OOCC(O)CC1CC1	OOCC(O)[CH]C1CC1 + [H]	99.1
benzyl	OOCC(O)CCc1ccccc1	OOCC(O)[CH]Cc1ccccc1 + [H]	100.5
vinyl	C=CCC(O)COO	C=C[CH]C(O)COO + [H]	87.4
methylsulfonyl	CS(=O)(=O)CC(O)COO	CS(=O)(=O)[CH]C(O)COO + [H]	103.0
aminomethyl	NCCC(O)COO	NC[CH]C(O)COO + [H]	99.3
methoxycarbonyl	COC(=O)CC(O)COO	COC(=O)[CH]C(O)COO + [H]	96.8
H	CC(O)COO	[CH2]C(O)COO + [H]	102.7